Bonds broken and formed, calculated (gas phase, 298.15 K, bond dissociation enthalpies in kcal/mol, ±0.5 kcal/mol):

COCC=CBr + water, O → COCC(O)=CBr + hydrogen, [H][H]: ΔH 12.1 kcal/mol
  broken: C-H in COCC=CBr 107.5, O-H in water, O 118.6
  formed: C-O in COCC(O)=CBr 109.9, H-H in hydrogen, [H][H] 104.1

COCC=CC(=O)O + hydrogen fluoride, F → O=C(O)F + C=CCOC: ΔH 9.4 kcal/mol
  broken: C-C in COCC=CC(=O)O 106.0, F-H in hydrogen fluoride, F 136.3
  formed: C-F in O=C(O)F 121.6, C-H in C=CCOC 111.3